Computed bonds broken and formed (isolated molecules, 298.15 K, bond dissociation enthalpies in kJ/mol, ±2 kJ/mol)

NCc1ncccc1C(N)=O + Cl → NC(=O)c1cccnc1Cl + CN: ΔH 59 kJ/mol
  broken: C-C in NCc1ncccc1C(N)=O 385, Cl-H in Cl 431
  formed: C-Cl in NC(=O)c1cccnc1Cl 369, C-H in CN 388

CCC1CCC(Cl)CC1 + N → NCC1CCC(Cl)CC1 + C: ΔH 27 kJ/mol
  broken: C-C in CCC1CCC(Cl)CC1 374, N-H in N 449
  formed: C-N in NCC1CCC(Cl)CC1 358, C-H in C 438